Enthalpies of isomers (computed, gas phase, 298.15 K, ±3 kJ/mol)

**C10H9ClN2**

isomer: enthalpy above the lowest of these (kJ/mol)
N#CC[N@]1C[C@H]1c1ccc(Cl)cc1: 23
N#CC[C@H]1CN1c1ccc(Cl)cc1: 9
Clc1ccc(N2C=CNC=C2)cc1: 6
N#Cc1ccc(N2C[C@H]2CCl)cc1: 0

**C12H13F3O2**

COCCO/C=C\c1ccc(C(F)(F)F)cc1: 150
COC/C=C/[C@H](O)c1ccc(C(F)(F)F)cc1: 134
OCC/C=C/OCc1ccc(C(F)(F)F)cc1: 120
OCCCO/C=C\c1ccc(C(F)(F)F)cc1: 105
OCC/C=C\[C@H](O)c1ccc(C(F)(F)F)cc1: 86
CC[C@H](O)C(=O)Cc1ccc(C(F)(F)F)cc1: 8
Cc1ccc([C@H](O)CC(=O)CC(F)(F)F)cc1: 4
CCC(=O)C[C@H](O)c1ccc(C(F)(F)F)cc1: 0

**C14H18O3**

Oc1ccccc1OC[C@H]1CC[C@H]2O[C@H]2CC1: 197
O=C(O[C@H]1CCCCCCO1)c1ccccc1: 70
CC(=O)c1cccc2c1CC[C@H]([C@H](O)CO)C2: 56
CC(=O)COC(=O)c1cccc(C(C)(C)C)c1: 23
CC(=O)c1cccc(C(=O)OCC(C)(C)C)c1: 0